# Enthalpies of isomers (calculated, isolated molecules, 298.15 K)

## C6H8BrClO (±0.19 kcal/mol)

isomer,relative enthalpy (kcal/mol)
C=C(CCl)CO/C=C\Br,0.0
C=C(CCl)CO/C=C/Br,0.4

## C17H27NOS2 (±0.9 kcal/mol)

isomer,relative enthalpy (kcal/mol)
O=C(N[C@@]12CCCS[C@@H]1[C@H]1CCS[C@H]1C2)C1CCCCC1,0.0
CC(C)[C@@H]1C[C@@H]([C@H](C)[C@@H]2CCCc3c2nsc3S)[C@H](O)C1,17.4